Computed positions (Å) and forces (eV/Å, ±0.009), a distorted molecule. Atoms in the order of the SMILES, hydrogens last

O=C1OC[C@@H](c2ccco2)[C@H]1C(F)(F)F:

Energy above the relaxed shape: 3.109 eV

Positions:
O1 -1.439 -3.088 -1.805
C2 -0.833 -2.096 -1.524
O3 -0.125 -1.461 -2.478
C4 0.562 -0.352 -1.793
C5 0.639 -0.624 -0.460
C6 0.869 0.528 0.588
C7 0.668 1.877 0.242
C8 1.024 2.583 1.508
C9 1.356 1.576 2.385
O10 1.249 0.332 1.721
C11 -0.674 -1.516 -0.072
C12 -1.921 -0.682 0.189
F13 -2.090 0.259 -0.682
F14 -2.891 -1.419 0.211
F15 -1.747 -0.151 1.523
H16 1.548 -0.212 -2.408
H17 -0.066 0.551 -2.039
H18 1.441 -1.311 -0.193
H19 0.335 2.423 -0.635
H20 1.027 3.545 1.699
H21 1.595 1.517 3.294
H22 -0.529 -2.289 0.581

Forces:
O1 -0.431 -0.094 0.249
C2 -0.333 -1.572 0.049
O3 0.464 0.915 1.671
C4 0.282 2.785 -7.926
C5 0.181 -1.809 9.277
C6 -3.278 2.644 -10.514
C7 0.875 0.333 2.603
C8 -0.148 -6.715 -1.551
C9 -2.100 0.676 -7.742
O10 2.190 -0.475 7.100
C11 1.134 3.501 -5.034
C12 5.676 0.969 3.113
F13 -0.171 1.636 -0.517
F14 -5.292 -3.067 0.380
F15 -0.620 -0.132 -2.215
H16 -1.619 -0.285 1.537
H17 0.687 -0.714 0.382
H18 0.260 -0.287 -0.420
H19 0.099 -0.748 0.048
H20 -0.046 4.461 0.849
H21 1.918 -0.446 6.881
H22 0.269 -1.576 1.782

Bond to hydrogen, length, relaxed length, force on H away from its neighbour:
C4–H16 1.170 1.085 -2.205
C4–H17 1.127 1.088 -1.038
C5–H18 1.089 1.092 0.269
C7–H19 1.085 1.075 -0.445
C8–H20 0.981 1.074 4.541
C9–H21 0.942 1.074 7.156
C11–H22 1.022 1.087 2.368